Computed isomers (isolated molecules, 298.15 K)

C15H18N4O2S2 (±0.014 eV)

isomer: enthalpy above the lowest of these (eV)
O=C(C1CCCCC1)[C@H]1CC[C@@H](Sc2ncnc3nsnc23)O1: 0.000
O=C(C1CCCCC1)[C@H]1CC[C@H](Sc2ncnc3nsnc23)O1: 0.104

C7H9N5O (±0.01 eV)

O=Cn1nnc(/N=C/C2CCC2)n1: 0.000
O=Cn1nnc(/N=C\C2CCC2)n1: 0.112

C15H25BrN6O2 (±0.015 eV)

NN[C@H]1CCC[C@@]2(Br)CC[C@H](C(=O)CCCOc3nnn[nH]3)C[C@H]12: 0.000
NN[C@H]1CCC[C@]2(Br)CC[C@@H](C(=O)CCCOc3nnn[nH]3)C[C@H]12: 0.108
NN[C@H]1CCC[C@@]2(Br)CC[C@H](C(=O)CCCOc3nnn[nH]3)C[C@@H]12: 0.123
NN[C@H]1CCC[C@]2(Br)CC[C@H](C(=O)CCCOc3nnn[nH]3)C[C@H]12: 0.134

C10H16O2 (±0.01 eV)

CC(C)[C@H]1C[C@H](C=O)CCC1=O: 0.000
CC(C)[C@H]1C[C@@H](C=O)CCC1=O: 0.014

C13H10F6N4 (±0.014 eV)

Cc1ccc(/N=C/c2cnnn2C(F)(F)F)cc1CC(F)(F)F: 0.000
Cc1ccc(/N=C\c2cnnn2C(F)(F)F)cc1CC(F)(F)F: 0.131

C3H4F2N2O3 (±0.02 eV)

O=C(O)NC(=O)NC(F)F: 0.000
NC(=O)N(C(=O)O)C(F)F: 0.181

C6H9N3O2 (±0.02 eV)

N#CCCOC(=N)CC(N)=O: 0.000
N#CN1CCN(C(=O)O)CC1: 0.120
N#CCCNC(=O)[C@H](N)C=O: 0.175
N#C[C@H]1CN(C(N)=O)CCO1: 0.310
N#CN1CCO[C@H](C(N)=O)C1: 0.632
C#CCNC(=O)NCC(N)=O: 0.798
C#CCNC(=O)[C@H](N)C(N)=O: 0.822
C#C[C@H](N)C(=O)NCC(N)=O: 1.015
N#C[C@H]1CCC[C@H]([N+](=O)[O-])N1: 2.921
N#CN1CCC([N+](=O)[O-])CC1: 3.281
N#CC1CCN([N+](=O)[O-])CC1: 3.435
C#CN1CCN([N+](=O)[O-])CC1: 5.638

C9H7FN2O (±0.02 eV)

COc1nccc2ncc(F)cc12: 0.000
ONc1cc(F)nc2ccccc12: 0.898